**Molecules in contact (computed, isolated molecules, best geometry found, against the relaxed molecules far apart, machine-learned potential, ±0.4 kJ/mol)**

{"pair": "CO/C=C/OC with C#N", "interaction_energy_kj_per_mol": -16, "closest_contact": "O···H 2.03 Å"}
{"pair": "O=C1CCCN1 with OC=O", "interaction_energy_kj_per_mol": -53, "closest_contact": "O···H 1.67 Å"}
{"pair": "c1cnc[nH]1 with Oc1ccccn1", "interaction_energy_kj_per_mol": -32, "closest_contact": "H···N 1.99 Å"}